Computed forces (eV/Å, ±0.009) and positions (Å), distorted molecules. Atoms in the order of the SMILES, hydrogens last

CC/C=C/OCS:

Energy above the relaxed shape: 7.835 eV

17
forces, positions
C -26.400 1.804 -10.692 2.374 -0.611 1.343
C 9.093 -0.739 -1.143 1.752 0.215 0.058
C -3.705 -3.144 1.131 0.464 0.125 -0.452
C -5.390 -14.296 -6.007 -0.316 1.207 -0.341
O -2.394 -0.993 -1.524 -1.645 1.213 -0.612
C 6.024 -0.655 4.442 -2.387 -0.019 -1.243
S -1.211 1.983 -0.102 -2.735 -1.293 0.122
H -0.240 -1.530 0.099 2.049 -1.586 1.109
H 2.643 -0.925 -2.727 1.446 -0.287 2.320
H 21.070 0.321 11.187 3.053 -0.652 1.766
H -1.411 -0.318 2.785 2.499 0.022 -0.994
H -0.808 1.624 0.125 2.209 1.161 0.219
H 0.906 3.355 -0.323 0.039 -1.035 -0.520
H 4.335 12.769 5.587 -0.078 1.961 0.012
H -1.179 0.509 -0.285 -1.620 -0.516 -1.871
H -2.763 1.432 -1.755 -3.297 0.311 -1.491
H 1.428 -1.198 -0.798 -3.757 -0.481 0.720

Bond to hydrogen, length, relaxed length, force on H away from its neighbour:
C1–H8 1.054 1.090 1.467
C1–H9 1.386 1.089 -3.908
C1–H10 0.801 1.089 23.751
C2–H11 1.305 1.093 -3.007
C2–H12 1.063 1.091 1.117
C3–H13 1.237 1.083 -3.439
C4–H14 0.866 1.081 14.588
C6–H15 1.109 1.090 -0.882
C6–H16 0.999 1.083 3.425
S7–H17 1.436 1.336 -2.026

COc1ccc(C[C@@H](Cl)CN)cc1:

Energy above the relaxed shape: 0.466 eV

27
forces, positions
C -0.736 -0.145 -0.936 1.886 2.238 3.392
O 0.007 -0.509 0.499 1.748 0.854 3.183
C -1.131 -1.148 -1.609 0.893 0.457 2.223
C 1.415 3.119 0.545 0.692 -0.978 2.095
C -1.655 -1.703 -1.008 -0.046 -1.442 1.067
C 1.121 0.231 0.750 -0.756 -0.603 0.176
C -1.007 0.427 -1.117 -1.578 -1.201 -0.894
C 0.044 -0.083 0.365 -0.728 -1.635 -2.094
Cl 0.314 0.095 0.246 -1.817 -2.453 -3.300
C -0.606 -1.386 -0.985 0.024 -0.495 -2.788
N 0.673 0.775 0.636 -0.911 0.516 -3.237
C 0.992 -2.341 2.045 -0.562 0.777 0.285
C 1.076 -1.080 1.597 0.228 1.315 1.296
H 0.141 0.243 -0.044 0.902 2.671 3.583
H 0.565 -0.049 0.893 2.524 2.390 4.220
H -0.053 0.484 -0.202 2.354 2.659 2.512
H 0.087 -0.585 0.459 1.284 -1.582 2.738
H 0.230 1.196 -0.002 -0.199 -2.553 0.980
H 0.074 0.035 0.126 -2.134 -2.075 -0.555
H 0.291 -0.382 0.149 -2.316 -0.459 -1.252
H -0.070 0.141 -0.549 -0.034 -2.396 -1.709
H -0.200 0.233 0.455 0.618 -0.948 -3.614
H 0.620 0.556 0.603 0.694 -0.098 -2.067
H -0.274 -0.264 0.002 -0.405 1.306 -3.630
H -0.361 -0.205 -0.581 -1.524 0.140 -3.924
H -1.486 1.888 -2.037 -1.054 1.402 -0.335
H -0.072 0.454 -0.300 0.345 2.367 1.439

Bond to hydrogen, length, relaxed length, force on H away from its neighbour:
C1–H14 1.092 1.091 -0.038
C1–H15 1.056 1.085 1.034
C1–H16 1.082 1.092 0.330
C4–H17 1.062 1.081 0.659
C5–H18 1.125 1.083 -1.212
C7–H19 1.090 1.089 -0.027
C7–H20 1.106 1.088 -0.499
C8–H21 1.100 1.089 -0.334
C10–H22 1.114 1.094 -0.539
C10–H23 1.061 1.092 1.009
N11–H24 1.017 1.010 -0.342
N11–H25 0.995 1.013 0.701
C12–H26 1.009 1.083 3.147
C13–H27 1.068 1.079 0.399